Effects of one substituent, calculated (gas phase, 298.15 K, from a machine-learned potential, ±2 kJ/mol)

Bond dissociation enthalpy:

{"substituent": "cyclopropyl", "molecule": "COCOC(=O)c1cccc(C2CC2)c1", "product": "CO[CH]OC(=O)c1cccc(C2CC2)c1 + [H]", "bond_dissociation_enthalpy_kj_per_mol": 408}
{"substituent": "methoxy", "molecule": "COCOC(=O)c1cccc(OC)c1", "product": "CO[CH]OC(=O)c1cccc(OC)c1 + [H]", "bond_dissociation_enthalpy_kj_per_mol": 409}
{"substituent": "aminomethyl", "molecule": "COCOC(=O)c1cccc(CN)c1", "product": "CO[CH]OC(=O)c1cccc(CN)c1 + [H]", "bond_dissociation_enthalpy_kj_per_mol": 409}
{"substituent": "carboxy", "molecule": "COCOC(=O)c1cccc(C(=O)O)c1", "product": "CO[CH]OC(=O)c1cccc(C(=O)O)c1 + [H]", "bond_dissociation_enthalpy_kj_per_mol": 409}
{"substituent": "methylsulfonyl", "molecule": "COCOC(=O)c1cccc(S(C)(=O)=O)c1", "product": "CO[CH]OC(=O)c1cccc(S(C)(=O)=O)c1 + [H]", "bond_dissociation_enthalpy_kj_per_mol": 409}
{"substituent": "formyl", "molecule": "COCOC(=O)c1cccc(C=O)c1", "product": "CO[CH]OC(=O)c1cccc(C=O)c1 + [H]", "bond_dissociation_enthalpy_kj_per_mol": 409}
{"substituent": "methylthio", "molecule": "COCOC(=O)c1cccc(SC)c1", "product": "CO[CH]OC(=O)c1cccc(SC)c1 + [H]", "bond_dissociation_enthalpy_kj_per_mol": 409}
{"substituent": "phenyl", "molecule": "COCOC(=O)c1cccc(-c2ccccc2)c1", "product": "CO[CH]OC(=O)c1cccc(-c2ccccc2)c1 + [H]", "bond_dissociation_enthalpy_kj_per_mol": 410}
{"substituent": "acetamido", "molecule": "COCOC(=O)c1cccc(NC(C)=O)c1", "product": "CO[CH]OC(=O)c1cccc(NC(C)=O)c1 + [H]", "bond_dissociation_enthalpy_kj_per_mol": 410}
{"substituent": "hydroxymethyl", "molecule": "COCOC(=O)c1cccc(CO)c1", "product": "CO[CH]OC(=O)c1cccc(CO)c1 + [H]", "bond_dissociation_enthalpy_kj_per_mol": 410}
{"substituent": "chloro", "molecule": "COCOC(=O)c1cccc(Cl)c1", "product": "CO[CH]OC(=O)c1cccc(Cl)c1 + [H]", "bond_dissociation_enthalpy_kj_per_mol": 410}
{"substituent": "tert-butyl", "molecule": "COCOC(=O)c1cccc(C(C)(C)C)c1", "product": "CO[CH]OC(=O)c1cccc(C(C)(C)C)c1 + [H]", "bond_dissociation_enthalpy_kj_per_mol": 410}
{"substituent": "methoxycarbonyl", "molecule": "COCOC(=O)c1cccc(C(=O)OC)c1", "product": "CO[CH]OC(=O)c1cccc(C(=O)OC)c1 + [H]", "bond_dissociation_enthalpy_kj_per_mol": 410}
{"substituent": "hydroxy", "molecule": "COCOC(=O)c1cccc(O)c1", "product": "CO[CH]OC(=O)c1cccc(O)c1 + [H]", "bond_dissociation_enthalpy_kj_per_mol": 410}
{"substituent": "methyl", "molecule": "COCOC(=O)c1cccc(C)c1", "product": "CO[CH]OC(=O)c1cccc(C)c1 + [H]", "bond_dissociation_enthalpy_kj_per_mol": 410}
{"substituent": "ethynyl", "molecule": "C#Cc1cccc(C(=O)OCOC)c1", "product": "C#Cc1cccc(C(=O)O[CH]OC)c1 + [H]", "bond_dissociation_enthalpy_kj_per_mol": 410}
{"substituent": "nitro", "molecule": "COCOC(=O)c1cccc([N+](=O)[O-])c1", "product": "CO[CH]OC(=O)c1cccc([N+](=O)[O-])c1 + [H]", "bond_dissociation_enthalpy_kj_per_mol": 410}
{"substituent": "trifluoromethyl", "molecule": "COCOC(=O)c1cccc(C(F)(F)F)c1", "product": "CO[CH]OC(=O)c1cccc(C(F)(F)F)c1 + [H]", "bond_dissociation_enthalpy_kj_per_mol": 410}
{"substituent": "bromo", "molecule": "COCOC(=O)c1cccc(Br)c1", "product": "CO[CH]OC(=O)c1cccc(Br)c1 + [H]", "bond_dissociation_enthalpy_kj_per_mol": 410}
{"substituent": "vinyl", "molecule": "C=Cc1cccc(C(=O)OCOC)c1", "product": "C=Cc1cccc(C(=O)O[CH]OC)c1 + [H]", "bond_dissociation_enthalpy_kj_per_mol": 410}
{"substituent": "isopropyl", "molecule": "COCOC(=O)c1cccc(C(C)C)c1", "product": "CO[CH]OC(=O)c1cccc(C(C)C)c1 + [H]", "bond_dissociation_enthalpy_kj_per_mol": 410}
{"substituent": "H", "molecule": "COCOC(=O)c1ccccc1", "product": "CO[CH]OC(=O)c1ccccc1 + [H]", "bond_dissociation_enthalpy_kj_per_mol": 410}
{"substituent": "acetoxy", "molecule": "COCOC(=O)c1cccc(OC(C)=O)c1", "product": "CO[CH]OC(=O)c1cccc(OC(C)=O)c1 + [H]", "bond_dissociation_enthalpy_kj_per_mol": 410}
{"substituent": "mercapto", "molecule": "COCOC(=O)c1cccc(S)c1", "product": "CO[CH]OC(=O)c1cccc(S)c1 + [H]", "bond_dissociation_enthalpy_kj_per_mol": 411}
{"substituent": "fluoro", "molecule": "COCOC(=O)c1cccc(F)c1", "product": "CO[CH]OC(=O)c1cccc(F)c1 + [H]", "bond_dissociation_enthalpy_kj_per_mol": 411}
{"substituent": "carbamoyl", "molecule": "COCOC(=O)c1cccc(C(N)=O)c1", "product": "CO[CH]OC(=O)c1cccc(C(N)=O)c1 + [H]", "bond_dissociation_enthalpy_kj_per_mol": 411}
{"substituent": "ethyl", "molecule": "CCc1cccc(C(=O)OCOC)c1", "product": "CCc1cccc(C(=O)O[CH]OC)c1 + [H]", "bond_dissociation_enthalpy_kj_per_mol": 411}
{"substituent": "amino", "molecule": "COCOC(=O)c1cccc(N)c1", "product": "CO[CH]OC(=O)c1cccc(N)c1 + [H]", "bond_dissociation_enthalpy_kj_per_mol": 411}
{"substituent": "acetyl", "molecule": "COCOC(=O)c1cccc(C(C)=O)c1", "product": "CO[CH]OC(=O)c1cccc(C(C)=O)c1 + [H]", "bond_dissociation_enthalpy_kj_per_mol": 411}
{"substituent": "dimethylamino", "molecule": "COCOC(=O)c1cccc(N(C)C)c1", "product": "CO[CH]OC(=O)c1cccc(N(C)C)c1 + [H]", "bond_dissociation_enthalpy_kj_per_mol": 411}
{"substituent": "cyano", "molecule": "COCOC(=O)c1cccc(C#N)c1", "product": "CO[CH]OC(=O)c1cccc(C#N)c1 + [H]", "bond_dissociation_enthalpy_kj_per_mol": 411}

{"substituent": "cyano", "molecule": "Cc1ccc(C#CCC#N)cc1", "product": "Cc1ccc(C#C[CH]C#N)cc1 + [H]", "bond_dissociation_enthalpy_kj_per_mol": 336}
{"substituent": "carbamoyl", "molecule": "Cc1ccc(C#CCC(N)=O)cc1", "product": "Cc1ccc(C#C[CH]C(N)=O)cc1 + [H]", "bond_dissociation_enthalpy_kj_per_mol": 349}
{"substituent": "benzyl", "molecule": "Cc1ccc(C#CCCc2ccccc2)cc1", "product": "Cc1ccc(C#C[CH]Cc2ccccc2)cc1 + [H]", "bond_dissociation_enthalpy_kj_per_mol": 358}
{"substituent": "hydroxymethyl", "molecule": "Cc1ccc(C#CCCO)cc1", "product": "Cc1ccc(C#C[CH]CO)cc1 + [H]", "bond_dissociation_enthalpy_kj_per_mol": 366}
{"substituent": "trifluoromethyl", "molecule": "Cc1ccc(C#CCC(F)(F)F)cc1", "product": "Cc1ccc(C#C[CH]C(F)(F)F)cc1 + [H]", "bond_dissociation_enthalpy_kj_per_mol": 368}
{"substituent": "H", "molecule": "CC#Cc1ccc(C)cc1", "product": "[CH2]C#Cc1ccc(C)cc1 + [H]", "bond_dissociation_enthalpy_kj_per_mol": 369}

Hydrogenation of the C=O bond with [H][H]:

{"substituent": "formyl", "molecule": "CC(CC=O)CC=O", "product": "CC(CC=O)CCO", "reaction_enthalpy_kj_per_mol": -76}
{"substituent": "acetamido", "molecule": "CC(=O)NCC(C)CC=O", "product": "CC(=O)NCC(C)CCO", "reaction_enthalpy_kj_per_mol": -76}
{"substituent": "methylsulfonyl", "molecule": "CC(CC=O)CS(C)(=O)=O", "product": "CC(CCO)CS(C)(=O)=O", "reaction_enthalpy_kj_per_mol": -74}
{"substituent": "methylthio", "molecule": "CSCC(C)CC=O", "product": "CSCC(C)CCO", "reaction_enthalpy_kj_per_mol": -69}
{"substituent": "nitro", "molecule": "CC(CC=O)C[N+](=O)[O-]", "product": "CC(CCO)C[N+](=O)[O-]", "reaction_enthalpy_kj_per_mol": -69}
{"substituent": "cyano", "molecule": "CC(CC#N)CC=O", "product": "CC(CC#N)CCO", "reaction_enthalpy_kj_per_mol": -69}
{"substituent": "ethynyl", "molecule": "C#CCC(C)CC=O", "product": "C#CCC(C)CCO", "reaction_enthalpy_kj_per_mol": -67}
{"substituent": "silyl", "molecule": "CC(C[SiH3])CC=O", "product": "CC(C[SiH3])CCO", "reaction_enthalpy_kj_per_mol": -67}
{"substituent": "vinyl", "molecule": "C=CCC(C)CC=O", "product": "C=CCC(C)CCO", "reaction_enthalpy_kj_per_mol": -67}
{"substituent": "isopropyl", "molecule": "CC(C)CC(C)CC=O", "product": "CC(C)CC(C)CCO", "reaction_enthalpy_kj_per_mol": -66}
{"substituent": "H", "molecule": "CC(C)CC=O", "product": "CC(C)CCO", "reaction_enthalpy_kj_per_mol": -66}
{"substituent": "ethyl", "molecule": "CCCC(C)CC=O", "product": "CCCC(C)CCO", "reaction_enthalpy_kj_per_mol": -66}
{"substituent": "mercapto", "molecule": "CC(CS)CC=O", "product": "CC(CS)CCO", "reaction_enthalpy_kj_per_mol": -66}
{"substituent": "4-methoxyphenyl", "molecule": "COc1ccc(CC(C)CC=O)cc1", "product": "COc1ccc(CC(C)CCO)cc1", "reaction_enthalpy_kj_per_mol": -66}
{"substituent": "isopropenyl", "molecule": "C=C(C)CC(C)CC=O", "product": "C=C(C)CC(C)CCO", "reaction_enthalpy_kj_per_mol": -65}
{"substituent": "cyclopropyl", "molecule": "CC(CC=O)CC1CC1", "product": "CC(CCO)CC1CC1", "reaction_enthalpy_kj_per_mol": -65}
{"substituent": "hydroxymethyl", "molecule": "CC(CC=O)CCO", "product": "CC(CCO)CCO", "reaction_enthalpy_kj_per_mol": -60}